**Geometry and vibrations of NS(=O)(=O)C1CCC1, C4H9NO2S (computed, isolated molecules, Å, at the energy minimum)**

Frequencies (harmonic, cm-1): 66, 118, 164, 199, 259, 326, 373, 418, 509, 550, 600, 649, 739, 785, 867, 907, 940, 941, 966, 1034, 1060, 1087, 1130, 1185, 1211, 1245, 1249, 1268, 1277, 1284, 1324, 1404, 1482, 1492, 1517, 1592, 3078, 3081, 3084, 3108, 3135, 3149, 3156, 3537, 3650
Zero-point energy: 3.794 eV
Entropy at 298.15 K (vibrations below 60 cm^-1 counted as 60): 375.7 J/(mol K)
Rotational constants (GHz): 3.419, 1.326, 1.215

17
NS(=O)(=O)C1CCC1
O -2.17 -0.06 -0.51
N -0.67 -0.89 -2.31
C 1.01 1.20 1.41
H -1.29 -0.28 -2.81
C 0.19 -0.09 1.61
C 0.67 1.15 -0.09
H 1.44 1.39 -0.81
O -1.22 -2.36 -0.37
H 2.07 1.03 1.59
C 0.33 -0.34 0.09
H -0.24 1.71 -0.31
H 0.70 2.08 1.96
H -0.61 -1.81 -2.72
H -0.85 0.13 1.86
H 1.16 -1.01 -0.15
H 0.57 -0.86 2.28
S -1.09 -0.98 -0.72